Computed geometry and vibrations (gas phase, Å, at the energy minimum)

CN[C@@H]1OCC[C@@H]2COC[C@H](Cl)[C@H]21, C9H16ClNO2

29
C9H16ClNO2
H -1.844 -2.367 -0.930
C -0.474 1.814 0.404
Cl 0.954 2.864 0.707
H -1.686 3.485 -0.224
C -1.348 -0.329 -0.452
H 2.371 0.687 0.400
H 0.194 -3.337 -0.241
C -1.365 2.519 -0.606
H -0.992 1.736 1.359
H 1.156 -2.011 -0.906
H 2.809 -1.765 1.937
H -0.799 -1.594 -2.116
O 0.355 -1.728 0.965
C 0.249 -2.257 -0.350
H 0.505 -0.013 1.952
H -3.149 -0.004 -1.602
C -0.995 -1.693 -1.045
C -2.203 0.494 -1.398
C 0.744 -0.366 0.938
H 2.796 -0.159 2.680
N 2.153 -0.269 0.644
C -0.071 0.437 -0.091
H 4.037 -0.583 1.484
H -0.803 2.674 -1.535
H 0.531 0.558 -0.999
H -1.916 -0.480 0.470
O -2.528 1.758 -0.845
H -1.672 0.634 -2.349
C 2.991 -0.709 1.751

Frequencies (harmonic, cm-1): 55, 80, 96, 162, 168, 188, 195, 278, 281, 301, 346, 370, 392, 422, 440, 451, 554, 572, 625, 678, 778, 808, 837, 910, 927, 940, 961, 986, 1015, 1040, 1060, 1096, 1102, 1111, 1140, 1144, 1155, 1172, 1178, 1185, 1220, 1224, 1233, 1258, 1279, 1299, 1311, 1325, 1338, 1368, 1374, 1382, 1386, 1402, 1406, 1410, 1420, 1457, 1492, 1495, 1500, 1509, 1510, 1522, 1530, 2964, 2976, 2983, 2997, 3010, 3029, 3048, 3049, 3086, 3093, 3097, 3105, 3125, 3126, 3140, 3548
Zero-point energy: 159.0 kcal/mol
Entropy at 298.15 K (vibrations below 60 cm^-1 counted as 60): 457.0 J/(mol K)
Rotational constants (GHz): 0.849, 0.684, 0.403

CN[C@@H]1OCCC[C@H]1C#CN(C=O)c1ccsc1NC(C)=O, C15H19N3O3S

41
C15H19N3O3S
N -3.518 -1.972 1.124
H -4.677 -3.827 -0.124
H -0.007 0.358 3.028
H -6.146 -3.667 0.862
C 3.596 2.985 -0.003
C -1.461 -0.893 1.939
O -5.578 -1.097 1.466
C 2.264 1.144 -1.747
H -3.003 -2.820 0.920
C -5.444 -3.138 0.222
S -3.602 0.010 3.018
H 1.826 -0.656 -4.520
C 2.567 2.024 0.577
C 1.866 0.274 -3.958
N -0.513 -1.556 1.096
H 1.582 2.497 0.590
H 1.680 -0.714 -2.182
H 3.574 3.935 0.534
H 3.442 0.225 -0.244
C 2.486 0.754 -0.281
C -0.510 -2.904 0.834
H 2.810 1.756 1.605
H -2.071 1.431 4.267
C 1.425 -0.125 0.207
H 1.313 1.709 -1.818
C -4.881 -1.974 0.993
N 2.282 -0.012 -2.591
C -2.095 0.648 3.528
H 4.085 3.828 -1.941
C 0.518 -0.810 0.609
C -2.825 -1.054 1.902
H 0.885 0.764 -4.015
H -5.997 -2.752 -0.631
H 2.349 3.725 -1.600
H 4.599 2.567 0.101
H 2.601 0.924 -4.425
O 3.304 1.990 -2.185
C -1.040 0.087 2.878
O -1.360 -3.685 1.208
C 3.314 3.218 -1.475
H 0.357 -3.196 0.230

Frequencies (harmonic, cm-1): 6, 18, 26, 28, 48, 74, 84, 96, 105, 113, 132, 137, 184, 188, 203, 213, 242, 247, 295, 303, 332, 344, 358, 372, 403, 442, 456, 472, 475, 502, 508, 524, 550, 575, 602, 614, 624, 663, 686, 695, 724, 762, 767, 839, 856, 879, 886, 896, 920, 953, 980, 988, 1018, 1026, 1033, 1049, 1060, 1061, 1109, 1117, 1127, 1139, 1163, 1184, 1195, 1216, 1233, 1246, 1260, 1288, 1301, 1310, 1321, 1324, 1341, 1366, 1384, 1391, 1400, 1409, 1415, 1424, 1440, 1459, 1481, 1484, 1489, 1490, 1498, 1501, 1510, 1512, 1531, 1536, 1624, 1741, 1751, 2329, 2866, 2979, 2986, 3033, 3044, 3044, 3052, 3060, 3091, 3098, 3101, 3116, 3146, 3146, 3150, 3224, 3254, 3507, 3540
Zero-point energy: 207.4 kcal/mol
Entropy at 298.15 K (vibrations below 60 cm^-1 counted as 60): 656.3 J/(mol K)
Rotational constants (GHz): 0.444, 0.116, 0.105